## Bonds broken and formed, calculated (isolated molecules, 298.15 K, bond dissociation enthalpies in kJ/mol, ±2 kJ/mol)

C#CC1NC1c1ccc(F)cc1 + hydrogen bromide, Br -> bromoacetylene, C#CBr + Fc1ccc(C2CN2)cc1: ΔH 74.3 kJ/mol
  broken: C-C in C#CC1NC1c1ccc(F)cc1 548.8, Br-H in hydrogen bromide, Br 364.7
  formed: C-Br in bromoacetylene, C#CBr 398.6, C-H in Fc1ccc(C2CN2)cc1 440.6